**Calculated vibrations (isolated molecules, harmonic)**

CC(C)/C(Cc1ccccc1)=N\O, C11H15NO:

Frequencies (harmonic, cm-1): 35, 60, 72, 83, 199, 209, 244, 253, 273, 298, 321, 352, 385, 412, 418, 461, 483, 560, 620, 638, 670, 712, 734, 786, 831, 864, 913, 921, 937, 940, 978, 991, 992, 1007, 1019, 1050, 1087, 1100, 1144, 1172, 1190, 1199, 1203, 1224, 1295, 1312, 1342, 1345, 1355, 1369, 1399, 1408, 1422, 1479, 1488, 1498, 1501, 1513, 1520, 1532, 1633, 1653, 1692, 3036, 3037, 3057, 3069, 3107, 3111, 3113, 3118, 3130, 3168, 3174, 3186, 3195, 3207, 3847
Zero-point energy: 630 kJ/mol
Entropy at 298.15 K (vibrations below 60 cm^-1 counted as 60): 466.5 J/(mol K)
Rotational constants (GHz): 1.362, 0.523, 0.473

C#C/C=C(\C)CC#N, C7H7N:

Frequencies (harmonic, cm-1): 75, 112, 134, 157, 173, 336, 351, 366, 396, 490, 491, 625, 631, 657, 838, 843, 943, 954, 1014, 1067, 1068, 1212, 1246, 1323, 1396, 1431, 1468, 1489, 1495, 1696, 2160, 2304, 3031, 3042, 3078, 3089, 3149, 3175, 3462
Zero-point energy: 305 kJ/mol
Entropy at 298.15 K (vibrations below 60 cm^-1 counted as 60): 383.7 J/(mol K)
Rotational constants (GHz): 3.692, 1.231, 0.934

COc1cscc1C(C)=O, C7H8O2S:

Frequencies (harmonic, cm-1): 40, 106, 157, 174, 187, 232, 254, 303, 340, 380, 465, 552, 580, 584, 605, 655, 730, 760, 834, 890, 908, 981, 1038, 1048, 1091, 1185, 1187, 1213, 1242, 1272, 1400, 1432, 1454, 1464, 1480, 1498, 1503, 1517, 1588, 1735, 3024, 3055, 3094, 3128, 3164, 3167, 3259, 3269
Zero-point energy: 360 kJ/mol
Entropy at 298.15 K (vibrations below 60 cm^-1 counted as 60): 410.8 J/(mol K)
Rotational constants (GHz): 1.387, 1.130, 0.627

COC(=O)CN(B(O)OC#N)[C@@]1(CC(C)C)CON[C@]1(Cl)CCO, C13H23BClN3O6:

Frequencies (harmonic, cm-1): 30, 36, 40, 49, 54, 63, 82, 94, 105, 117, 128, 137, 141, 152, 175, 180, 194, 205, 228, 247, 259, 268, 276, 286, 296, 312, 327, 352, 364, 374, 383, 387, 409, 427, 446, 467, 475, 494, 511, 521, 534, 576, 608, 622, 644, 685, 713, 743, 769, 803, 852, 871, 880, 886, 889, 924, 932, 946, 971, 977, 986, 989, 1041, 1043, 1066, 1085, 1100, 1104, 1113, 1122, 1145, 1158, 1169, 1184, 1202, 1216, 1222, 1227, 1240, 1251, 1259, 1270, 1272, 1309, 1329, 1339, 1353, 1357, 1373, 1383, 1384, 1389, 1406, 1412, 1430, 1447, 1460, 1465, 1475, 1482, 1494, 1495, 1499, 1502, 1506, 1517, 1522, 1529, 1542, 1552, 1797, 2311, 3014, 3030, 3033, 3038, 3056, 3060, 3063, 3070, 3072, 3083, 3104, 3106, 3108, 3115, 3118, 3124, 3134, 3146, 3177, 3189, 3472, 3810, 3856
Zero-point energy: 1007 kJ/mol
Entropy at 298.15 K (vibrations below 60 cm^-1 counted as 60): 716.3 J/(mol K)
Rotational constants (GHz): 0.274, 0.217, 0.164